## Computed conformers (isolated molecules, atoms numbered as in the SMILES, hydrogens last, from a machine-learned potential, ±0.4 kJ/mol)

### N[C@](O)(Cl)[C@H]1CCC[C@H](C(=O)O)CS1

conformer	shape	ΔE (kJ/mol)
1	H15-N1-C2-O3 46°; N1-C2-O3-H17 171°; N1-C2-C5-C6 52°; C8-C9-C10-O11 123°; C9-C10-O12-H26 -179°	0.0
2	H15-N1-C2-O3 -52°; N1-C2-O3-H17 170°; N1-C2-C5-C6 51°; C8-C9-C10-O11 -97°; C9-C10-O12-H26 -177°	6.0
3	H15-N1-C2-O3 164°; N1-C2-O3-H17 177°; N1-C2-C5-C6 63°; C8-C9-C10-O11 -13°; C9-C10-O12-H26 178°	9.3
4	H15-N1-C2-O3 -77°; N1-C2-O3-H17 -35°; N1-C2-C5-C6 -176°; C8-C9-C10-O11 -106°; C9-C10-O12-H26 -178°	10.5
5	H15-N1-C2-O3 162°; N1-C2-O3-H17 167°; N1-C2-C5-C6 59°; C8-C9-C10-O11 -106°; C9-C10-O12-H26 -178°	13.7

### N[C@](O)(Cl)[C@H]1CCC[C@@H](C(=O)O)CS1

conformer	shape	ΔE (kJ/mol)
1	H15-N1-C2-O3 46°; N1-C2-O3-H17 171°; N1-C2-C5-C6 53°; C8-C9-C10-O11 143°; C9-C10-O12-H26 -178°	0.0
2	H15-N1-C2-O3 163°; N1-C2-O3-H17 -36°; N1-C2-C5-C6 -180°; C8-C9-C10-O11 -98°; C9-C10-O12-H26 -178°	6.8
3	H15-N1-C2-O3 67°; N1-C2-O3-H17 166°; N1-C2-C5-C6 54°; C8-C9-C10-O11 124°; C9-C10-O12-H26 179°	11.3
4	H15-N1-C2-O3 175°; N1-C2-O3-H17 -47°; N1-C2-C5-C6 -72°; C8-C9-C10-O11 105°; C9-C10-O12-H26 178°	14.5
5	H15-N1-C2-O3 163°; N1-C2-O3-H17 -36°; N1-C2-C5-C6 170°; C8-C9-C10-O11 116°; C9-C10-O12-H26 179°	16.8

### N[C@](O)(Cl)[C@@H]1CCC[C@H](C(=O)O)CS1

conformer	shape	ΔE (kJ/mol)
1	H15-N1-C2-O3 47°; N1-C2-O3-H17 174°; N1-C2-C5-C6 -56°; C8-C9-C10-O11 -99°; C9-C10-O12-H26 -177°	0.0
2	H15-N1-C2-O3 -174°; N1-C2-O3-H17 25°; N1-C2-C5-C6 -175°; C8-C9-C10-O11 -108°; C9-C10-O12-H26 -178°	1.8
3	H15-N1-C2-O3 169°; N1-C2-O3-H17 68°; N1-C2-C5-C6 51°; C8-C9-C10-O11 -103°; C9-C10-O12-H26 -178°	5.4
4	H15-N1-C2-O3 49°; N1-C2-O3-H17 81°; N1-C2-C5-C6 60°; C8-C9-C10-O11 -124°; C9-C10-O12-H26 -180°	5.4
5	H15-N1-C2-O3 -73°; N1-C2-O3-H17 -37°; N1-C2-C5-C6 68°; C8-C9-C10-O11 -106°; C9-C10-O12-H26 -178°	6.2

### N[C@](O)(OC(F)(F)F)c1nnno1

conformer	shape	ΔE (kJ/mol)
1	H14-N1-C2-O3 -180°; N1-C2-O3-H16 -45°; N1-C2-O4-C5 48°; C2-O4-C5-F6 -80°; N1-C2-C9-N10 0°	0.0
2	H14-N1-C2-O3 44°; N1-C2-O3-H16 158°; N1-C2-O4-C5 83°; C2-O4-C5-F6 -44°; N1-C2-C9-N10 -134°	0.4
3	H14-N1-C2-O3 43°; N1-C2-O3-H16 129°; N1-C2-O4-C5 165°; C2-O4-C5-F6 42°; N1-C2-C9-N10 -119°; hydrogen bond O3-H···N10 2.18 Å	0.7
4	H14-N1-C2-O3 -90°; N1-C2-O3-H16 -164°; N1-C2-O4-C5 -47°; C2-O4-C5-F6 80°; N1-C2-C9-N10 -18°	1.8
5	H14-N1-C2-O3 176°; N1-C2-O3-H16 -44°; N1-C2-O4-C5 -76°; C2-O4-C5-F6 53°; N1-C2-C9-N10 10°	6.4

### N[C@](O)(OCC(F)(F)F)c1ocnc1Oc1nnsn1

conformer	shape	ΔE (kJ/mol)
1	H21-N1-C2-O3 175°; N1-C2-O3-H23 -42°; N1-C2-O4-C5 164°; C2-O4-C5-C6 -119°; O4-C5-C6-F7 -60°	0.0
2	H21-N1-C2-O3 67°; N1-C2-O3-H23 42°; N1-C2-O4-C5 169°; C2-O4-C5-C6 180°; O4-C5-C6-F7 -59°	0.0
3	H21-N1-C2-O3 42°; N1-C2-O3-H23 -167°; N1-C2-O4-C5 -56°; C2-O4-C5-C6 -179°; O4-C5-C6-F7 -62°	6.6
4	H21-N1-C2-O3 -48°; N1-C2-O3-H23 -52°; N1-C2-O4-C5 38°; C2-O4-C5-C6 90°; O4-C5-C6-F7 -71°	11.3

### N[C@](O)(c1ccnc([N+](=O)[O-])c1F)[C@H]1C[C@H]2NCS[C@]2(CO)C1

conformer	shape	ΔE (kJ/mol)
1	H24-N1-C2-O3 173°; N1-C2-O3-H26 -38°; N1-C2-C4-C5 138°; N7-C8-N9-O10 -124°; N1-C2-C14-C15 62°; hydrogen bond N17-H···O22 2.22 Å	0.0
2	H24-N1-C2-O3 -169°; N1-C2-O3-H26 39°; N1-C2-C4-C5 141°; N7-C8-N9-O10 -58°; N1-C2-C14-C15 66°	2.2
3	H24-N1-C2-O3 -55°; N1-C2-O3-H26 178°; N1-C2-C4-C5 -15°; N7-C8-N9-O10 -128°; N1-C2-C14-C15 -59°	3.6
4	H24-N1-C2-O3 -71°; N1-C2-O3-H26 -34°; N1-C2-C4-C5 126°; N7-C8-N9-O10 -53°; N1-C2-C14-C15 178°; hydrogen bond N17-H···O22 2.06 Å	4.0
5	H24-N1-C2-O3 47°; N1-C2-O3-H26 65°; N1-C2-C4-C5 -28°; N7-C8-N9-O10 -118°; N1-C2-C14-C15 56°; hydrogen bond N17-H···O22 2.21 Å	5.6